**Vibrations of C=CCNC(=O)[C@H](N)c1ccccc1, C11H14N2O, computed (gas phase, harmonic)**

Harmonic vibrations (cm^-1): 21, 42, 44, 75, 108, 130, 216, 235, 242, 293, 313, 342, 381, 411, 475, 501, 549, 585, 605, 626, 633, 693, 709, 735, 778, 844, 862, 866, 910, 929, 945, 951, 993, 1008, 1016, 1018, 1041, 1049, 1060, 1091, 1116, 1138, 1172, 1178, 1200, 1226, 1273, 1308, 1319, 1324, 1348, 1356, 1382, 1402, 1451, 1476, 1487, 1531, 1564, 1632, 1650, 1657, 1696, 1751, 3037, 3046, 3097, 3146, 3159, 3179, 3186, 3194, 3201, 3208, 3241, 3502, 3589, 3602
Zero-point energy: 6.407 eV
Entropy at 298.15 K (vibrations below 60 cm^-1 counted as 60): 483.1 J/(mol K)
Rotational constants (GHz): 0.997, 0.506, 0.440